## Conformers (computed, isolated molecules, atoms numbered as in the SMILES, hydrogens last, ±0.4 kJ/mol)

### CC(=O)CC/C=C/CC#N

conformer,shape,relative energy (kJ/mol)
1,C1-C2-C4-C5 162°; C2-C4-C5-C6 -73°; C4-C5-C6-C7 109°; C6-C7-C8-C9 2°,0.0
2,C1-C2-C4-C5 169°; C2-C4-C5-C6 -67°; C4-C5-C6-C7 -111°; C6-C7-C8-C9 -119°,2.4
3,C1-C2-C4-C5 -166°; C2-C4-C5-C6 70°; C4-C5-C6-C7 122°; C6-C7-C8-C9 6°,3.2
4,C1-C2-C4-C5 177°; C2-C4-C5-C6 178°; C4-C5-C6-C7 115°; C6-C7-C8-C9 119°,4.9

### CC(=O)CC/C=C\CC#N

conformer,shape,relative energy (kJ/mol)
1,C1-C2-C4-C5 164°; C2-C4-C5-C6 -72°; C4-C5-C6-C7 110°; C6-C7-C8-C9 120°,0.0
2,C1-C2-C4-C5 -162°; C2-C4-C5-C6 71°; C4-C5-C6-C7 -108°; C6-C7-C8-C9 -130°,0.0
3,C1-C2-C4-C5 -159°; C2-C4-C5-C6 76°; C4-C5-C6-C7 -108°; C6-C7-C8-C9 134°,1.2
4,C1-C2-C4-C5 -171°; C2-C4-C5-C6 67°; C4-C5-C6-C7 105°; C6-C7-C8-C9 -109°,5.5
5,C1-C2-C4-C5 -179°; C2-C4-C5-C6 -178°; C4-C5-C6-C7 -109°; C6-C7-C8-C9 115°,6.4

### CC(=O)CC/C=C/CCl

conformer,shape,relative energy (kJ/mol)
1,C1-C2-C4-C5 -171°; C2-C4-C5-C6 68°; C4-C5-C6-C7 114°; C6-C7-C8-Cl9 116°,0.0
2,C1-C2-C4-C5 177°; C2-C4-C5-C6 179°; C4-C5-C6-C7 115°; C6-C7-C8-Cl9 115°,2.0
3,C1-C2-C4-C5 163°; C2-C4-C5-C6 -73°; C4-C5-C6-C7 111°; C6-C7-C8-Cl9 -117°,3.0
4,C1-C2-C4-C5 177°; C2-C4-C5-C6 -179°; C4-C5-C6-C7 -3°; C6-C7-C8-Cl9 -119°,3.1
5,C1-C2-C4-C5 162°; C2-C4-C5-C6 -73°; C4-C5-C6-C7 1°; C6-C7-C8-Cl9 119°,3.9